# Computed isomers (gas phase, 298.15 K, machine-learned potential, ±1 kJ/mol)

## C12H16NP

isomer,ΔH relative to the lowest isomer listed (kJ/mol)
Cc1ccc(/C=C\C=N\P(C)C)cc1,12.5
Cc1ccc(/C=C\C=N/P(C)C)cc1,20.7
Cc1ccc(/C=C/C=N/P(C)C)cc1,0.0
Cc1ccc(/C=C/C=N\P(C)C)cc1,9.3

## C12H18O

isomer,ΔH relative to the lowest isomer listed (kJ/mol)
C=CCC(=C)CO/C=C\C1CCC1,5.1
C=CCC(=C)CO/C=C/C1CCC1,0.0

## C10H11BO3

isomer,ΔH relative to the lowest isomer listed (kJ/mol)
OB(O)/C=C/C=C\Oc1ccccc1,1.3
OB(O)/C=C/C=C/Oc1ccccc1,0.0
OB(O)/C=C\C=C\Oc1ccccc1,5.7
OB(O)/C=C\C=C/Oc1ccccc1,5.7

## C5H6FNO

isomer,ΔH relative to the lowest isomer listed (kJ/mol)
N#CCC/C(O)=C\F,15.4
N#CCC/C(O)=C/F,0.0